Computed bonds broken and formed (isolated molecules, 298.15 K, bond dissociation enthalpies in kcal/mol, ±0.6 kcal/mol)

CCc1cccc(NCC(C)C)c1 + hydrogen peroxide, OO → methanol, CO + CCc1cccc(NCC(C)O)c1: ΔH -50.2 kcal/mol
  broken: C-C in CCc1cccc(NCC(C)C)c1 88.9, O-O in hydrogen peroxide, OO 50.1
  formed: C-O in methanol, CO 91.8, C-O in CCc1cccc(NCC(C)O)c1 97.4